## Tautomeric equilibria, computed (isolated molecules, 298.15 K, from a machine-learned potential, ±0.02 eV)

tautomer A: tautomer B; ΔH (A to B) (eV); ΔG (A to B) (eV)
- CSC1C=C(O)N(OC(C)=O)C1: CSC1CC(=O)N(OC(C)=O)C1; -0.713; -0.721
- C=C(O)ON1CC(SC)CC1=O: CSC1CC(=O)N(OC(C)=O)C1; -0.978; -1.001
- C=C(O)ON1CC(SC)C=C1O: CSC1CC(=O)N(OC(C)=O)C1; -1.854; -1.878